Distorted molecules, computed positions (Å), displacements from the relaxed shape (Å), forces (meV/Å, ±9) and work on the way back, half of force times distance (meV). Atoms in the order of the SMILES, hydrogens last

**C=C(CO/C=C\CF)c1ccncc1**

| atom | x (Å) | y (Å) | z (Å) | dx (Å) | dy (Å) | dz (Å) | Fx (meV/Å) | Fy (meV/Å) | Fz (meV/Å) | work (meV) |
| --- | --- | --- | --- | --- | --- | --- | --- | --- | --- | --- |
| C1 | 2.484 | -1.150 | -0.328 | 0.000 | 0.000 | 0.000 | 1 | -15 | -1 | 0 |
| C2 | 1.332 | -0.939 | 0.316 | 0.000 | 0.000 | 0.000 | 15 | 57 | -7 | 0 |
| C3 | 0.391 | -2.068 | 0.624 | 0.000 | 0.000 | 0.000 | 37 | 17 | -156 | 0 |
| O4 | -0.918 | -1.784 | 0.134 | 0.000 | 0.000 | 0.000 | -504 | 572 | 1738 | 0 |
| C5 | -1.031 | -1.671 | -1.178 | -0.054 | 0.079 | 0.051 | 3963 | -5417 | -1486 | 359 |
| C6 | -1.681 | -0.832 | -1.887 | 0.000 | 0.000 | 0.000 | -2071 | 2851 | -939 | 0 |
| C7 | -2.375 | 0.309 | -1.233 | 0.000 | 0.000 | 0.000 | -208 | 213 | -205 | 0 |
| F8 | -2.002 | 1.494 | -1.869 | 0.000 | 0.000 | 0.000 | -2 | 57 | 16 | 0 |
| C9 | 0.895 | 0.416 | 0.720 | 0.000 | 0.000 | 0.000 | -1 | -43 | 9 | 0 |
| C10 | 0.317 | 0.658 | 1.967 | 0.000 | 0.000 | 0.000 | -4 | 20 | 2 | 0 |
| C11 | -0.074 | 1.949 | 2.291 | 0.000 | 0.000 | 0.000 | 7 | -11 | 11 | 0 |
| N12 | 0.048 | 2.995 | 1.468 | 0.000 | 0.000 | 0.000 | 7 | 3 | -20 | 0 |
| C13 | 0.584 | 2.752 | 0.270 | 0.000 | 0.000 | 0.000 | -9 | 1 | 7 | 0 |
| C14 | 1.018 | 1.499 | -0.145 | 0.000 | 0.000 | 0.000 | 15 | 27 | -15 | 0 |
| H15 | 3.172 | -0.340 | -0.530 | 0.000 | 0.000 | 0.000 | -12 | -12 | 7 | 0 |
| H16 | 2.768 | -2.143 | -0.648 | 0.000 | 0.000 | 0.000 | -5 | 6 | -3 | 0 |
| H17 | 0.268 | -2.210 | 1.696 | 0.000 | 0.000 | 0.000 | -47 | 12 | -44 | 0 |
| H18 | 0.765 | -2.999 | 0.190 | 0.000 | 0.000 | 0.000 | -37 | 1 | -59 | 0 |
| H19 | -0.444 | -2.548 | -1.737 | 0.000 | 0.000 | 0.000 | -1192 | 1779 | 1014 | 0 |
| H20 | -1.749 | -0.912 | -2.963 | 0.000 | 0.000 | 0.000 | 108 | -150 | 105 | 0 |
| H21 | -2.102 | 0.388 | -0.183 | 0.000 | 0.000 | 0.000 | -1 | 2 | -11 | 0 |
| H22 | -3.458 | 0.234 | -1.326 | 0.000 | 0.000 | 0.000 | -46 | 39 | 21 | 0 |
| H23 | 0.179 | -0.138 | 2.685 | 0.000 | 0.000 | 0.000 | -2 | -3 | -1 | 0 |
| H24 | -0.510 | 2.156 | 3.260 | 0.000 | 0.000 | 0.000 | -8 | 1 | 1 | 0 |
| H25 | 0.658 | 3.600 | -0.399 | 0.000 | 0.000 | 0.000 | 0 | -8 | 6 | 0 |
| H26 | 1.413 | 1.363 | -1.142 | 0.000 | 0.000 | 0.000 | -7 | 2 | 9 | 0 |

Sum of the work: 359 meV. Energy above the relaxed shape: 379 meV

**C(=C\[C@H]1C[C@H]1C1CC1)/C1CC1**

| atom | x (Å) | y (Å) | z (Å) | dx (Å) | dy (Å) | dz (Å) | Fx (meV/Å) | Fy (meV/Å) | Fz (meV/Å) | work (meV) |
| --- | --- | --- | --- | --- | --- | --- | --- | --- | --- | --- |
| C1 | -0.600 | 0.137 | 2.063 | 0.000 | 0.000 | 0.000 | -65 | -18 | 7 | 0 |
| C2 | 0.123 | -0.182 | 0.987 | 0.000 | 0.000 | 0.000 | -25 | -357 | 569 | 0 |
| C3 | 1.518 | 0.241 | 0.781 | 0.000 | 0.000 | 0.000 | -1628 | -938 | 1390 | 0 |
| C4 | 2.469 | -0.662 | 0.031 | 0.000 | 0.000 | 0.000 | -61 | -2604 | 365 | 0 |
| C5 | 1.856 | 0.452 | -0.604 | -0.146 | -0.159 | 0.003 | 6081 | 7203 | -505 | 1017 |
| C6 | 1.074 | 0.635 | -1.776 | 0.000 | 0.000 | 0.000 | -1867 | -895 | -1412 | 0 |
| C7 | 1.586 | 0.235 | -3.132 | 0.000 | 0.000 | 0.000 | 178 | -156 | 277 | 0 |
| C8 | 0.562 | -0.616 | -2.434 | 0.000 | 0.000 | 0.000 | -488 | 16 | -588 | 0 |
| C9 | -2.018 | -0.234 | 2.281 | 0.000 | 0.000 | 0.000 | -10 | 55 | -21 | 0 |
| C10 | -3.107 | 0.731 | 1.881 | 0.000 | 0.000 | 0.000 | 7 | -11 | 4 | 0 |
| C11 | -2.923 | -0.561 | 1.132 | 0.000 | 0.000 | 0.000 | 13 | 11 | -27 | 0 |
| H12 | -0.135 | 0.726 | 2.849 | 0.000 | 0.000 | 0.000 | 0 | -7 | -1 | 0 |
| H13 | -0.328 | -0.779 | 0.202 | 0.000 | 0.000 | 0.000 | 0 | 5 | -10 | 0 |
| H14 | 1.943 | 0.814 | 1.594 | 0.000 | 0.000 | 0.000 | -2 | 273 | -337 | 0 |
| H15 | 3.492 | -0.717 | 0.372 | 0.000 | 0.000 | 0.000 | 22 | 261 | -353 | 0 |
| H16 | 2.062 | -1.595 | -0.330 | 0.000 | 0.000 | 0.000 | 48 | -421 | 503 | 0 |
| H17 | 2.734 | 1.409 | -0.621 | 0.000 | 0.000 | 0.000 | -2279 | -2399 | -14 | 0 |
| H18 | 0.376 | 1.464 | -1.770 | 0.000 | 0.000 | 0.000 | 99 | -9 | 121 | 0 |
| H19 | 1.275 | 0.810 | -3.992 | 0.000 | 0.000 | 0.000 | -10 | 54 | 72 | 0 |
| H20 | 2.595 | -0.148 | -3.174 | 0.000 | 0.000 | 0.000 | 10 | 4 | -29 | 0 |
| H21 | 0.889 | -1.570 | -2.050 | 0.000 | 0.000 | 0.000 | -2 | 28 | 50 | 0 |
| H22 | -0.450 | -0.602 | -2.809 | 0.000 | 0.000 | 0.000 | 9 | -80 | -92 | 0 |
| H23 | -2.212 | -0.775 | 3.198 | 0.000 | 0.000 | 0.000 | 8 | -5 | 9 | 0 |
| H24 | -3.964 | 0.830 | 2.529 | 0.000 | 0.000 | 0.000 | -14 | 3 | -4 | 0 |
| H25 | -2.792 | 1.636 | 1.384 | 0.000 | 0.000 | 0.000 | -5 | 1 | 3 | 0 |
| H26 | -2.514 | -0.501 | 0.134 | 0.000 | 0.000 | 0.000 | -9 | 1 | 17 | 0 |
| H27 | -3.658 | -1.338 | 1.274 | 0.000 | 0.000 | 0.000 | -10 | -13 | 6 | 0 |

Sum of the work: 1017 meV. Energy above the relaxed shape: 1149 meV

**C#CC/C=C/C(=C)C(F)F**

| atom | x (Å) | y (Å) | z (Å) | dx (Å) | dy (Å) | dz (Å) | Fx (meV/Å) | Fy (meV/Å) | Fz (meV/Å) | work (meV) |
| --- | --- | --- | --- | --- | --- | --- | --- | --- | --- | --- |
| C1 | 1.050 | 2.698 | 2.229 | -0.223 | 0.026 | 0.073 | 2661 | -3737 | -8396 | 652 |
| C2 | 1.525 | 2.167 | 1.158 | 0.084 | -0.058 | 0.108 | -1531 | 1253 | 1701 | 9 |
| C3 | 1.754 | 1.494 | -0.519 | 0.119 | -0.176 | -0.232 | -8670 | 7485 | 5711 | 1837 |
| C4 | 0.923 | 0.361 | -0.498 | 0.166 | -0.133 | 0.117 | -610 | -1973 | -7182 | 340 |
| C5 | -0.032 | -0.195 | 0.174 | 0.111 | -0.158 | -0.044 | 981 | 6455 | 7133 | 612 |
| C6 | -0.957 | -1.103 | -0.056 | 0.050 | 0.073 | 0.021 | -6195 | -8518 | -2300 | 490 |
| C7 | -1.826 | -1.806 | 0.733 | 0.058 | -0.158 | -0.085 | 3968 | 9096 | 6431 | 877 |
| C8 | -1.106 | -1.878 | -1.360 | -0.166 | -0.017 | 0.046 | 10843 | 10123 | 1673 | 948 |
| F9 | -1.174 | -0.989 | -2.337 | 0.035 | 0.003 | 0.084 | -1068 | 903 | -1705 | 89 |
| F10 | 0.146 | -2.468 | -1.560 | -0.161 | -0.113 | 0.084 | 782 | -443 | -121 | 43 |
| H11 | 1.015 | 3.013 | 3.160 | -0.119 | -0.061 | 0.031 | -413 | 1411 | 3845 | -41 |
| H12 | 2.652 | 1.375 | -0.479 | -0.029 | -0.001 | -0.078 | 10310 | -2060 | 31 | 150 |
| H13 | 1.646 | 2.588 | -0.951 | 0.181 | 0.132 | 0.074 | -882 | -2703 | -277 | 268 |
| H14 | 0.885 | -0.047 | -1.578 | -0.014 | -0.131 | 0.027 | 673 | 129 | 1347 | -5 |
| H15 | -0.256 | 0.436 | 1.211 | 0.006 | 0.039 | 0.007 | 642 | -1869 | -2072 | 42 |
| H16 | -2.613 | -2.351 | 0.661 | -0.093 | 0.141 | 0.070 | -4298 | -3974 | -1766 | 142 |
| H17 | -2.078 | -1.110 | 1.871 | -0.097 | 0.088 | 0.076 | 1177 | -2346 | -2823 | 268 |
| H18 | -1.595 | -2.603 | -1.511 | 0.050 | 0.084 | -0.032 | -8369 | -9233 | -1230 | 577 |

Sum of the work: 7297 meV. Energy above the relaxed shape: 7764 meV

**C[S@](=O)C(=O)CCC(=O)[Si](C)(C)C**

| atom | x (Å) | y (Å) | z (Å) | dx (Å) | dy (Å) | dz (Å) | Fx (meV/Å) | Fy (meV/Å) | Fz (meV/Å) | work (meV) |
| --- | --- | --- | --- | --- | --- | --- | --- | --- | --- | --- |
| C1 | -2.856 | -1.783 | -0.081 | -0.029 | -0.086 | -0.060 | 1796 | 3631 | 2116 | 246 |
| S2 | -1.561 | -1.963 | -1.265 | 0.000 | 0.000 | 0.000 | 398 | -402 | -848 | 0 |
| O3 | -0.235 | -1.922 | -0.580 | 0.000 | 0.000 | 0.000 | -207 | 77 | 189 | 0 |
| C4 | -1.913 | -0.380 | -2.203 | 0.000 | 0.000 | 0.000 | -60 | -5 | 155 | 0 |
| O5 | -3.055 | -0.215 | -2.528 | 0.000 | 0.000 | 0.000 | -34 | 3 | -17 | 0 |
| C6 | -0.752 | 0.443 | -2.707 | 0.000 | 0.000 | 0.000 | 18 | -30 | -26 | 0 |
| C7 | 0.427 | 0.594 | -1.750 | 0.000 | 0.000 | 0.000 | 15 | -2 | 15 | 0 |
| C8 | -0.034 | 0.735 | -0.314 | 0.000 | 0.000 | 0.000 | -20 | 4 | -9 | 0 |
| O9 | -1.213 | 0.991 | -0.097 | 0.000 | 0.000 | 0.000 | 0 | -3 | 4 | 0 |
| Si10 | 1.166 | 0.497 | 1.168 | 0.000 | 0.000 | 0.000 | 2 | -10 | -9 | 0 |
| C11 | 2.628 | -0.520 | 0.621 | 0.000 | 0.000 | 0.000 | -2 | 24 | 13 | 0 |
| C12 | 0.184 | -0.345 | 2.501 | 0.000 | 0.000 | 0.000 | -10 | 2 | 10 | 0 |
| C13 | 1.699 | 2.208 | 1.697 | 0.000 | 0.000 | 0.000 | 15 | -18 | 23 | 0 |
| H14 | -2.541 | -0.841 | 0.584 | 0.000 | 0.000 | 0.000 | -642 | -1922 | -1340 | 0 |
| H15 | -3.771 | -1.527 | -0.534 | 0.000 | 0.000 | 0.000 | -1086 | -87 | -709 | 0 |
| H16 | -2.867 | -2.608 | 0.570 | 0.000 | 0.000 | 0.000 | -171 | -1253 | 456 | 0 |
| H17 | -1.188 | 1.404 | -2.974 | 0.000 | 0.000 | 0.000 | -4 | -17 | 13 | 0 |
| H18 | -0.419 | -0.033 | -3.633 | 0.000 | 0.000 | 0.000 | -1 | 8 | 5 | 0 |
| H19 | 1.001 | 1.490 | -2.005 | 0.000 | 0.000 | 0.000 | -4 | 0 | -9 | 0 |
| H20 | 1.112 | -0.248 | -1.810 | 0.000 | 0.000 | 0.000 | -2 | -5 | -3 | 0 |
| H21 | 2.292 | -1.488 | 0.250 | 0.000 | 0.000 | 0.000 | -10 | -21 | -8 | 0 |
| H22 | 3.312 | -0.690 | 1.454 | 0.000 | 0.000 | 0.000 | 3 | -3 | 4 | 0 |
| H23 | 3.190 | -0.024 | -0.171 | 0.000 | 0.000 | 0.000 | 10 | 6 | -8 | 0 |
| H24 | 0.760 | -0.427 | 3.424 | 0.000 | 0.000 | 0.000 | 4 | 0 | 1 | 0 |
| H25 | -0.099 | -1.347 | 2.177 | 0.000 | 0.000 | 0.000 | 5 | 4 | -3 | 0 |
| H26 | -0.725 | 0.218 | 2.714 | 0.000 | 0.000 | 0.000 | 0 | -1 | -1 | 0 |
| H27 | 2.259 | 2.715 | 0.911 | 0.000 | 0.000 | 0.000 | 10 | 8 | -13 | 0 |
| H28 | 2.339 | 2.156 | 2.579 | 0.000 | 0.000 | 0.000 | -7 | 1 | -12 | 0 |
| H29 | 0.834 | 2.822 | 1.945 | 0.000 | 0.000 | 0.000 | -16 | 11 | 6 | 0 |

Sum of the work: 246 meV. Energy above the relaxed shape: 267 meV

**COC(=O)/C=C(\C)C(F)(F)F**

| atom | x (Å) | y (Å) | z (Å) | dx (Å) | dy (Å) | dz (Å) | Fx (meV/Å) | Fy (meV/Å) | Fz (meV/Å) | work (meV) |
| --- | --- | --- | --- | --- | --- | --- | --- | --- | --- | --- |
| C1 | 1.430 | 0.207 | 3.143 | -0.073 | 0.054 | -0.015 | 9797 | 195 | 7231 | 407 |
| O2 | 0.504 | -0.212 | 2.447 | 0.023 | 0.075 | 0.191 | -8105 | -941 | -9526 | 1038 |
| C3 | 0.583 | 0.180 | 1.091 | -0.061 | 0.055 | 0.102 | 7275 | 4247 | -1871 | 201 |
| O4 | 1.641 | 0.904 | 0.621 | 0.067 | 0.097 | -0.009 | -4917 | -3324 | 3291 | 341 |
| C5 | -0.326 | -0.303 | 0.144 | 0.147 | 0.083 | -0.018 | -6745 | -4042 | -1632 | 649 |
| C6 | -0.768 | -0.194 | -1.257 | -0.118 | -0.069 | -0.119 | 9182 | 4782 | 8488 | 1212 |
| C7 | 0.207 | 0.794 | -2.080 | 0.000 | 0.089 | -0.041 | 5703 | -17627 | 8920 | 967 |
| C8 | -1.821 | -0.801 | -1.856 | 0.031 | -0.076 | -0.035 | -6420 | 2716 | 2585 | 248 |
| F9 | -1.417 | -1.279 | -2.909 | 0.059 | 0.204 | -0.050 | -174 | -4292 | -4083 | 341 |
| F10 | -2.734 | -1.587 | -0.925 | -0.135 | -0.099 | 0.100 | 2700 | 1992 | -3616 | 462 |
| F11 | -2.544 | 0.417 | -2.328 | 0.104 | 0.181 | -0.020 | -380 | -2417 | 1068 | 249 |
| H12 | 2.460 | -0.330 | 2.740 | -0.016 | -0.130 | -0.086 | -1810 | 1779 | 1180 | 152 |
| H13 | 1.200 | -0.337 | 4.115 | -0.044 | -0.063 | -0.004 | 931 | 1054 | -440 | 53 |
| H14 | 1.651 | 1.302 | 3.405 | 0.134 | 0.064 | 0.197 | -768 | -1282 | -1057 | 197 |
| H15 | -1.031 | -1.022 | 0.772 | 0.150 | -0.013 | 0.087 | 1095 | 1198 | -1555 | -7 |
| H16 | -0.219 | 1.350 | -2.500 | 0.182 | -0.119 | 0.023 | -10590 | 14749 | -10581 | 1963 |
| H17 | 0.704 | 0.107 | -2.704 | 0.083 | 0.031 | 0.124 | 197 | -904 | -1797 | 117 |
| H18 | 1.004 | 0.986 | -1.542 | -0.010 | -0.183 | -0.054 | 3031 | 2117 | 3398 | 301 |

Sum of the work: 8889 meV. Energy above the relaxed shape: 8417 meV